Bond lengths and angles, computed (gas phase, atoms numbered as in the SMILES, hydrogens last)

**CS[C@H]1C[C@H](S)C[C@H]1C#N**

| bond | length (Å) |
| --- | --- |
| C1-S2 | 1.804 |
| S2-C3 | 1.813 |
| C3-C4 | 1.529 |
| C4-C5 | 1.536 |
| C5-S6 | 1.815 |
| C5-C7 | 1.547 |
| C7-C8 | 1.541 |
| C8-C9 | 1.459 |
| C9#N10 | 1.157 |
| C8-C3 | 1.542 |

| angle | value (degrees) |
| --- | --- |
| C1-S2-C3 | 101.2 |
| S2-C3-C4 | 109.1 |
| S2-C3-C8 | 114.1 |
| C4-C3-C8 | 100.2 |
| C3-C4-C5 | 104.5 |
| C4-C5-S6 | 114.1 |
| C4-C5-C7 | 105.7 |
| S6-C5-C7 | 109.2 |
| C5-C7-C8 | 104.8 |
| C7-C8-C9 | 113.2 |
| C7-C8-C3 | 104.2 |
| C9-C8-C3 | 115.3 |
| C8-C9-N10 | 179.8 |

**CS[C@H]1C[C@H](S)C[C@@H]1C#N**

| bond | length (Å) |
| --- | --- |
| C1-S2 | 1.801 |
| S2-C3 | 1.804 |
| C3-C4 | 1.544 |
| C4-C5 | 1.529 |
| C5-S6 | 1.809 |
| C5-C7 | 1.522 |
| C7-C8 | 1.536 |
| C8-C9 | 1.459 |
| C9#N10 | 1.157 |
| C8-C3 | 1.558 |

| angle | value (degrees) |
| --- | --- |
| C1-S2-C3 | 99.9 |
| S2-C3-C4 | 109.4 |
| S2-C3-C8 | 113.5 |
| C4-C3-C8 | 105.2 |
| C3-C4-C5 | 105.2 |
| C4-C5-S6 | 110.0 |
| C4-C5-C7 | 103.1 |
| S6-C5-C7 | 115.2 |
| C5-C7-C8 | 101.8 |
| C7-C8-C9 | 113.5 |
| C7-C8-C3 | 104.7 |
| C9-C8-C3 | 112.7 |
| C8-C9-N10 | 178.6 |

**CS[C@H]1C[C@@H](S)C[C@H]1C#N**

| bond | length (Å) |
| --- | --- |
| C1-S2 | 1.801 |
| S2-C3 | 1.796 |
| C3-C4 | 1.528 |
| C4-C5 | 1.545 |
| C5-S6 | 1.814 |
| C5-C7 | 1.548 |
| C7-C8 | 1.537 |
| C8-C9 | 1.466 |
| C9#N10 | 1.157 |
| C8-C3 | 1.541 |

| angle | value (degrees) |
| --- | --- |
| C1-S2-C3 | 99.4 |
| S2-C3-C4 | 111.2 |
| S2-C3-C8 | 117.3 |
| C4-C3-C8 | 102.6 |
| C3-C4-C5 | 104.9 |
| C4-C5-S6 | 113.6 |
| C4-C5-C7 | 105.8 |
| S6-C5-C7 | 114.5 |
| C5-C7-C8 | 105.0 |
| C7-C8-C9 | 110.5 |
| C7-C8-C3 | 101.5 |
| C9-C8-C3 | 111.4 |
| C8-C9-N10 | 177.1 |